Electron affinities of radicals, calculated (isolated molecules, 298.15 K, ±2 kJ/mol)

radical	anion	electron affinity (kJ/mol)
CC(CC[NH])OS(C)(=O)=O	CC(CC[NH-])OS(C)(=O)=O	109
[CH2]S(=O)(=O)OC(C)CCN	[CH2-]S(=O)(=O)OC(C)CCN	226
CC(CC[NH])P(C)(C)=O	CC(CC[NH-])P(C)(C)=O	122
C[C](CCN)S(C)(=O)=O	C[C-](CCN)S(C)(=O)=O	166
CC(CC[NH])S(C)(=O)=O	CC(CC[NH-])S(C)(=O)=O	147
[CH2]S(=O)(=O)C(C)CCN	[CH2-]S(=O)(=O)C(C)CCN	218
CC(CC[NH])[N+](=O)[O-]	CC(CC[NH-])[N+](=O)[O-]	126
CC(CC[NH])c1ccccc1	CC(CC[NH-])c1ccccc1	94
C[C](CCO)C(=O)OO	C[C-](CCO)C(=O)OO	211
CC(CCO)C(=O)O[O]	CC(CCO)C(=O)O[O-]	244
CC(CC[O])C(C)(C)C	CC(CC[O-])C(C)(C)C	187
C[C](CCO)C(N)=O	C[C-](CCO)C(N)=O	162
CC(CCO)C([NH])=O	CC(CCO)C([NH-])=O	319
CC(CC[O])C1CC1	CC(CC[O-])C1CC1	188
CC(CC[O])N(C)C	CC(CC[O-])N(C)C	180
CC(CC[O])[N+](=O)[O-]	CC(CC[O-])[N+](=O)[O-]	236
C[C](CCc1ccccc1)C(=O)O	C[C-](CCc1ccccc1)C(=O)O	164
CC(CCc1ccccc1)C([O])=O	CC(CCc1ccccc1)C(=O)[O-]	345